Bond lengths and angles (computed, isolated molecules, atoms numbered as in the SMILES, hydrogens last):

C=C(CO/C=C/C(=O)O)C(=O)O:

{"bond": "C1=C2", "length_angstrom": 1.333}
{"bond": "C2-C3", "length_angstrom": 1.497}
{"bond": "C3-O4", "length_angstrom": 1.418}
{"bond": "O4-C5", "length_angstrom": 1.339}
{"bond": "C5=C6", "length_angstrom": 1.342}
{"bond": "C6-C7", "length_angstrom": 1.462}
{"bond": "C7=O8", "length_angstrom": 1.207}
{"bond": "C7-O9", "length_angstrom": 1.355}
{"bond": "C2-C10", "length_angstrom": 1.480}
{"bond": "C10=O11", "length_angstrom": 1.207}
{"bond": "C10-O12", "length_angstrom": 1.345}

{"angle": "C1-C2-C3", "value_degrees": 124.7}
{"angle": "C1-C2-C10", "value_degrees": 122.3}
{"angle": "C3-C2-C10", "value_degrees": 113.1}
{"angle": "C2-C3-O4", "value_degrees": 108.8}
{"angle": "C3-O4-C5", "value_degrees": 116.2}
{"angle": "O4-C5-C6", "value_degrees": 127.2}
{"angle": "C5-C6-C7", "value_degrees": 121.2}
{"angle": "C6-C7-O8", "value_degrees": 124.3}
{"angle": "C6-C7-O9", "value_degrees": 113.9}
{"angle": "O8-C7-O9", "value_degrees": 121.8}
{"angle": "C2-C10-O11", "value_degrees": 123.0}
{"angle": "C2-C10-O12", "value_degrees": 114.2}
{"angle": "O11-C10-O12", "value_degrees": 122.7}

CC(=O)CC(=S)OCCCl:

{"bond": "C1-C2", "length_angstrom": 1.504}
{"bond": "C2=O3", "length_angstrom": 1.208}
{"bond": "C2-C4", "length_angstrom": 1.526}
{"bond": "C4-C5", "length_angstrom": 1.497}
{"bond": "C5=S6", "length_angstrom": 1.627}
{"bond": "C5-O7", "length_angstrom": 1.332}
{"bond": "O7-C8", "length_angstrom": 1.434}
{"bond": "C8-C9", "length_angstrom": 1.512}
{"bond": "C9-Cl10", "length_angstrom": 1.781}

{"angle": "C1-C2-O3", "value_degrees": 122.7}
{"angle": "C1-C2-C4", "value_degrees": 115.3}
{"angle": "O3-C2-C4", "value_degrees": 121.9}
{"angle": "C2-C4-C5", "value_degrees": 111.1}
{"angle": "C4-C5-S6", "value_degrees": 124.0}
{"angle": "C4-C5-O7", "value_degrees": 109.1}
{"angle": "S6-C5-O7", "value_degrees": 126.9}
{"angle": "C5-O7-C8", "value_degrees": 119.0}
{"angle": "O7-C8-C9", "value_degrees": 109.1}
{"angle": "C8-C9-Cl10", "value_degrees": 108.2}

CS(=O)(=O)N1CCN(Cl)CC1:

{"bond": "C1-S2", "length_angstrom": 1.767}
{"bond": "S2=O3", "length_angstrom": 1.426}
{"bond": "S2=O4", "length_angstrom": 1.426}
{"bond": "S2-N5", "length_angstrom": 1.637}
{"bond": "N5-C6", "length_angstrom": 1.461}
{"bond": "C6-C7", "length_angstrom": 1.517}
{"bond": "C7-N8", "length_angstrom": 1.465}
{"bond": "N8-Cl9", "length_angstrom": 1.742}
{"bond": "N8-C10", "length_angstrom": 1.465}
{"bond": "C10-C11", "length_angstrom": 1.517}
{"bond": "C11-N5", "length_angstrom": 1.461}

{"angle": "C1-S2-O3", "value_degrees": 107.4}
{"angle": "C1-S2-O4", "value_degrees": 107.4}
{"angle": "C1-S2-N5", "value_degrees": 106.0}
{"angle": "O3-S2-O4", "value_degrees": 121.6}
{"angle": "O3-S2-N5", "value_degrees": 106.8}
{"angle": "O4-S2-N5", "value_degrees": 106.8}
{"angle": "S2-N5-C6", "value_degrees": 117.7}
{"angle": "S2-N5-C11", "value_degrees": 117.7}
{"angle": "C6-N5-C11", "value_degrees": 113.2}
{"angle": "N5-C6-C7", "value_degrees": 108.7}
{"angle": "C6-C7-N8", "value_degrees": 108.1}
{"angle": "C7-N8-Cl9", "value_degrees": 108.1}
{"angle": "C7-N8-C10", "value_degrees": 110.0}
{"angle": "Cl9-N8-C10", "value_degrees": 108.1}

CC(=O)[C@@H](C=O)/C=C/N(C)C:

{"bond": "C1-C2", "length_angstrom": 1.503}
{"bond": "C2=O3", "length_angstrom": 1.211}
{"bond": "C2-C4", "length_angstrom": 1.525}
{"bond": "C4-C5", "length_angstrom": 1.513}
{"bond": "C5=O6", "length_angstrom": 1.207}
{"bond": "C4-C7", "length_angstrom": 1.507}
{"bond": "C7=C8", "length_angstrom": 1.344}
{"bond": "C8-N9", "length_angstrom": 1.378}
{"bond": "N9-C10", "length_angstrom": 1.445}
{"bond": "N9-C11", "length_angstrom": 1.450}

{"angle": "C1-C2-O3", "value_degrees": 123.0}
{"angle": "C1-C2-C4", "value_degrees": 116.0}
{"angle": "O3-C2-C4", "value_degrees": 121.0}
{"angle": "C2-C4-C5", "value_degrees": 110.9}
{"angle": "C2-C4-C7", "value_degrees": 107.7}
{"angle": "C5-C4-C7", "value_degrees": 109.6}
{"angle": "C4-C5-O6", "value_degrees": 123.0}
{"angle": "C4-C7-C8", "value_degrees": 121.6}
{"angle": "C7-C8-N9", "value_degrees": 127.1}
{"angle": "C8-N9-C10", "value_degrees": 116.9}
{"angle": "C8-N9-C11", "value_degrees": 115.8}
{"angle": "C10-N9-C11", "value_degrees": 114.5}